Conformers, calculated (gas phase, atoms numbered as in the SMILES, hydrogens last, ±0.1 kcal/mol)

FC/C=C\OCC(F)F:

conformer  shape                                                                    ΔE (kcal/mol)
1          F1-C2-C3-C4 -120°; C3-C4-O5-C6 169°; C4-O5-C6-C7 -83°; O5-C6-C7-F8 70°   0.00
2          F1-C2-C3-C4 120°; C3-C4-O5-C6 -178°; C4-O5-C6-C7 -89°; O5-C6-C7-F8 69°   0.06
3          F1-C2-C3-C4 122°; C3-C4-O5-C6 -163°; C4-O5-C6-C7 -172°; O5-C6-C7-F8 69°  0.47
4          F1-C2-C3-C4 125°; C3-C4-O5-C6 -149°; C4-O5-C6-C7 84°; O5-C6-C7-F8 66°    0.55
5          F1-C2-C3-C4 118°; C3-C4-O5-C6 161°; C4-O5-C6-C7 -79°; O5-C6-C7-F8 177°   0.83

C[Si](C)(C)/C(=C\C1CCC1)C1CC1:

conformer  shape                                                      ΔE (kcal/mol)
1          C1-Si2-C5-C6 -56°; C5-C6-C7-C8 -133°; Si2-C5-C11-C12 155°  0.00
2          C1-Si2-C5-C6 54°; C5-C6-C7-C8 -122°; Si2-C5-C11-C12 -153°  1.19
3          C1-Si2-C5-C6 -34°; C5-C6-C7-C8 -77°; Si2-C5-C11-C12 148°   1.53

C=C(C#N)CO/C=C/C#CC:

conformer  shape                                                ΔE (kcal/mol)
1          C1-C2-C5-O6 0°; C2-C5-O6-C7 180°; C5-O6-C7-C8 0°     0.00
2          C1-C2-C5-O6 5°; C2-C5-O6-C7 82°; C5-O6-C7-C8 -7°     0.48
3          C1-C2-C5-O6 118°; C2-C5-O6-C7 178°; C5-O6-C7-C8 1°   1.02
4          C1-C2-C5-O6 -1°; C2-C5-O6-C7 178°; C5-O6-C7-C8 171°  1.74

C=C(C#N)CO/C=C\C#CC:

conformer  shape                                                 ΔE (kcal/mol)
1          C1-C2-C5-O6 14°; C2-C5-O6-C7 78°; C5-O6-C7-C8 0°      0.00
2          C1-C2-C5-O6 6°; C2-C5-O6-C7 82°; C5-O6-C7-C8 -152°    1.10
3          C1-C2-C5-O6 0°; C2-C5-O6-C7 -180°; C5-O6-C7-C8 0°     1.52
4          C1-C2-C5-O6 0°; C2-C5-O6-C7 180°; C5-O6-C7-C8 -179°   1.77
5          C1-C2-C5-O6 0°; C2-C5-O6-C7 -174°; C5-O6-C7-C8 -172°  1.80

COCCN(C=O)CS(C)(=O)=O:

conformer  shape                                                                                       ΔE (kcal/mol)
1          C1-O2-C3-C4 -170°; O2-C3-C4-N5 69°; C3-C4-N5-C6 114°; C4-N5-C6-O7 -178°; C4-N5-C8-S9 99°    0.00
2          C1-O2-C3-C4 175°; O2-C3-C4-N5 -54°; C3-C4-N5-C6 94°; C4-N5-C6-O7 -178°; C4-N5-C8-S9 89°     0.36
3          C1-O2-C3-C4 -72°; O2-C3-C4-N5 -65°; C3-C4-N5-C6 -112°; C4-N5-C6-O7 -176°; C4-N5-C8-S9 81°   1.12
4          C1-O2-C3-C4 -179°; O2-C3-C4-N5 178°; C3-C4-N5-C6 98°; C4-N5-C6-O7 180°; C4-N5-C8-S9 -86°    2.23
5          C1-O2-C3-C4 -177°; O2-C3-C4-N5 -175°; C3-C4-N5-C6 112°; C4-N5-C6-O7 175°; C4-N5-C8-S9 101°  2.52

O=C[C@@H]1CNC[C@H](NC(F)(F)F)C1:

conformer  shape                                                                                             ΔE (kcal/mol)
1          O1-C2-C3-C4 119°; C6-C7-N8-C9 95°; C7-N8-C9-F10 -60°; C2 on C3 equatorial; N8 on C7 equatorial    0.00
2          O1-C2-C3-C4 114°; C6-C7-N8-C9 146°; C7-N8-C9-F10 -65°; C2 on C3 equatorial; N8 on C7 equatorial   0.13
3          O1-C2-C3-C4 119°; C6-C7-N8-C9 150°; C7-N8-C9-F10 -176°; C2 on C3 equatorial; N8 on C7 equatorial  0.91
4          O1-C2-C3-C4 117°; C6-C7-N8-C9 -78°; C7-N8-C9-F10 -74°; C2 on C3 equatorial; N8 on C7 equatorial   2.68
5          O1-C2-C3-C4 121°; C6-C7-N8-C9 -47°; C7-N8-C9-F10 -45°; C2 on C3 equatorial; N8 on C7 equatorial   2.69